## Proton affinity by substituent, computed (gas phase, 298.15 K, machine-learned potential, ±0.5 kcal/mol)

substituent: molecule; product; proton affinity (kcal/mol)
cyano: N#CC1CCN(C2CC2)C1; N#CC1CC[NH+](C2CC2)C1; 221.3
nitro: O=[N+]([O-])C1CCN(C2CC2)C1; O=[N+]([O-])C1CC[NH+](C2CC2)C1; 224.6
trifluoromethyl: FC(F)(F)C1CCN(C2CC2)C1; FC(F)(F)C1CC[NH+](C2CC2)C1; 224.7
fluoro: FC1CCN(C2CC2)C1; FC1CC[NH+](C2CC2)C1; 227.2
chloro: ClC1CCN(C2CC2)C1; ClC1CC[NH+](C2CC2)C1; 227.7
bromo: BrC1CCN(C2CC2)C1; BrC1CC[NH+](C2CC2)C1; 228.1
H: C1CCN(C2CC2)C1; C1CC[NH+](C2CC2)C1; 229.9
ethynyl: C#CC1CCN(C2CC2)C1; C#CC1CC[NH+](C2CC2)C1; 230.0
mercapto: SC1CCN(C2CC2)C1; SC1CC[NH+](C2CC2)C1; 230.1
methylsulfonyl: CS(=O)(=O)C1CCN(C2CC2)C1; CS(=O)(=O)C1CC[NH+](C2CC2)C1; 230.9
methyl: CC1CCN(C2CC2)C1; CC1CC[NH+](C2CC2)C1; 231.2
hydroxy: OC1CCN(C2CC2)C1; OC1CC[NH+](C2CC2)C1; 231.4
formyl: O=CC1CCN(C2CC2)C1; O=CC1CC[NH+](C2CC2)C1; 231.5
ethyl: CCC1CCN(C2CC2)C1; CCC1CC[NH+](C2CC2)C1; 231.5
cyclopropyl: C1CC1C1CCN(C2CC2)C1; C1CC1C1CC[NH+](C2CC2)C1; 231.8
vinyl: C=CC1CCN(C2CC2)C1; C=CC1CC[NH+](C2CC2)C1; 231.9
isopropyl: CC(C)C1CCN(C2CC2)C1; CC(C)C1CC[NH+](C2CC2)C1; 232.0
methylthio: CSC1CCN(C2CC2)C1; CSC1CC[NH+](C2CC2)C1; 232.8
phenyl: c1ccc(C2CCN(C3CC3)C2)cc1; c1ccc(C2CC[NH+](C3CC3)C2)cc1; 232.8
carboxy: O=C(O)C1CCN(C2CC2)C1; O=C(O)C1CC[NH+](C2CC2)C1; 233.1
tert-butyl: CC(C)(C)C1CCN(C2CC2)C1; CC(C)(C)C1CC[NH+](C2CC2)C1; 233.1
methoxy: COC1CCN(C2CC2)C1; COC1CC[NH+](C2CC2)C1; 233.9
dimethylamino: CN(C)C1CCN(C2CC2)C1; CN(C)C1CC[NH+](C2CC2)C1; 234.9
hydroxymethyl: OCC1CCN(C2CC2)C1; OCC1CC[NH+](C2CC2)C1; 235.0
acetoxy: CC(=O)OC1CCN(C2CC2)C1; CC(=O)OC1CC[NH+](C2CC2)C1; 235.7
acetyl: CC(=O)C1CCN(C2CC2)C1; CC(=O)C1CC[NH+](C2CC2)C1; 235.9
methoxycarbonyl: COC(=O)C1CCN(C2CC2)C1; COC(=O)C1CC[NH+](C2CC2)C1; 235.9
amino: NC1CCN(C2CC2)C1; NC1CC[NH+](C2CC2)C1; 236.1
carbamoyl: NC(=O)C1CCN(C2CC2)C1; NC(=O)C1CC[NH+](C2CC2)C1; 237.4
benzyl: c1ccc(CC2CCN(C3CC3)C2)cc1; c1ccc(CC2CC[NH+](C3CC3)C2)cc1; 238.5
aminomethyl: NCC1CCN(C2CC2)C1; NCC1CC[NH+](C2CC2)C1; 242.0
acetamido: CC(=O)NC1CCN(C2CC2)C1; CC(=O)NC1CC[NH+](C2CC2)C1; 242.1